Acidities (calculated, gas phase, 298.15 K, ±0.5 kcal/mol)

**CC(C)c1ccc(OO)cc1**

{"ion_formed": "CC(C)c1ccc(O[O-])cc1", "atom": "O", "deprotonation_enthalpy_kcal_per_mol": 354.3}

**C=Cc1ccc(CO)nn1**

{"ion_formed": "C=Cc1ccc(C[O-])nn1", "atom": "O", "deprotonation_enthalpy_kcal_per_mol": 363.4}